Enthalpies of isomers (computed, isolated molecules, 298.15 K, ±0.4 kcal/mol):

C6H7NO2:

| isomer | ΔH relative to the lowest isomer listed (kcal/mol) |
| --- | --- |
| CC#C[C@@H]1O[C@H]1C(N)=O | 0.0 |
| O=[N+]([O-])C1C=CCC=C1 | 28.9 |

C6H13BO4:

| isomer | ΔH relative to the lowest isomer listed (kcal/mol) |
| --- | --- |
| CC(C)CC(=O)[C@@H](O)B(O)O | 0.0 |
| CO[C@@H]1CC[C@H](O)[C@@H]1B(O)O | 10.6 |
| COCC[C@@H](CC=O)B(O)O | 21.1 |
| OB(O)C[C@@H](O)[C@H](O)C1CC1 | 21.4 |

C12H13BrN2OS:

| isomer | ΔH relative to the lowest isomer listed (kcal/mol) |
| --- | --- |
| Cc1ncccc1C#CN1COC[C@@H](S)[C@@H]1Br | 0.0 |
| Cc1ncccc1C#CN1COC[C@@H](S)[C@H]1Br | 3.4 |

C7H13O3P:

| isomer | ΔH relative to the lowest isomer listed (kcal/mol) |
| --- | --- |
| COP(=O)(/C=C\C1CC1)OC | 0.0 |
| C#CC[C@@H](C)P(=O)(OC)OC | 5.6 |
| COC(=O)[C@@H](C=O)CP(C)C | 24.1 |
| CP(C)[C@@H](O)CC(=O)CC=O | 32.2 |
| CO/C=C/C(=O)OCP(C)C | 36.7 |